Conformers (computed, gas phase, atoms numbered as in the SMILES, hydrogens last, ±0.1 kcal/mol):

C=C[C@H](CN)O/C=C\C(C)=O:

conformer: shape | ΔE (kcal/mol)
1: C1-C2-C3-C4 -119°; C2-C3-C4-N5 -180°; C3-C4-N5-H18 54°; C2-C3-O6-C7 -71°; C3-O6-C7-C8 178° | 0.00
2: C1-C2-C3-C4 -112°; C2-C3-C4-N5 66°; C3-C4-N5-H18 -69°; C2-C3-O6-C7 -68°; C3-O6-C7-C8 -179° | 0.39
3: C1-C2-C3-C4 114°; C2-C3-C4-N5 -63°; C3-C4-N5-H18 55°; C2-C3-O6-C7 -163°; C3-O6-C7-C8 -170° | 0.61
4: C1-C2-C3-C4 -125°; C2-C3-C4-N5 -61°; C3-C4-N5-H18 -65°; C2-C3-O6-C7 -68°; C3-O6-C7-C8 175° | 1.28
5: C1-C2-C3-C4 117°; C2-C3-C4-N5 -63°; C3-C4-N5-H18 -178°; C2-C3-O6-C7 -165°; C3-O6-C7-C8 -154° | 1.66

C=C[C@H](CN)O/C=C/CC:

1: C1-C2-C3-C4 -99°; C2-C3-C4-N5 66°; C3-C4-N5-H17 -69°; C2-C3-O6-C7 -74°; C3-O6-C7-C8 -1° | 0.00
2: C1-C2-C3-C4 -95°; C2-C3-C4-N5 -60°; C3-C4-N5-H17 64°; C2-C3-O6-C7 -73°; C3-O6-C7-C8 1° | 0.12
3: C1-C2-C3-C4 -118°; C2-C3-C4-N5 -180°; C3-C4-N5-H17 53°; C2-C3-O6-C7 -71°; C3-O6-C7-C8 -168° | 0.17
4: C1-C2-C3-C4 -103°; C2-C3-C4-N5 177°; C3-C4-N5-H17 180°; C2-C3-O6-C7 -76°; C3-O6-C7-C8 1° | 0.19
5: C1-C2-C3-C4 -111°; C2-C3-C4-N5 -60°; C3-C4-N5-H17 -65°; C2-C3-O6-C7 -76°; C3-O6-C7-C8 -1° | 0.33